## Reaction energies, computed (isolated molecules, 298.15 K, from a machine-learned potential, ±0.8 kcal/mol)

reaction,heat of reaction (kcal/mol),Gibbs energy of reaction (kcal/mol)
C#CCC(=O)Nc1cccc(C)c1 + chlorine (ClCl) = C#CCC(=O)Nc1cccc(C)c1Cl + hydrogen chloride (Cl),-30.6,-29.2
C#CCC(=O)Nc1cccc(C)c1 + chlorine (ClCl) = C#CCC(=O)Nc1cc(C)ccc1Cl + hydrogen chloride (Cl),-30.0,-29.4
C#CCC(=O)Nc1cccc(C)c1 + nitric acid (O[N+](=O)[O-]) = C#CCC(=O)Nc1cc(C)ccc1[N+](=O)[O-] + water (O),-30.4,-28.5
C#CCC(=O)Nc1cccc(C)c1 + chlorine (ClCl) = C#CC(Cl)C(=O)Nc1cccc(C)c1 + hydrogen chloride (Cl),-22.3,-21.6
C#CCC(=O)Nc1cccc(C)c1 + nitric acid (O[N+](=O)[O-]) = C#CCC(=O)Nc1cc(C)cc([N+](=O)[O-])c1 + water (O),-30.8,-29.3
C#CCC(=O)Nc1cccc(C)c1 + hydrogen ([H][H]) = C=CCC(=O)Nc1cccc(C)c1,-40.0,-31.2
C#CCC(=O)Nc1cccc(C)c1 + methane (C) = acetylene (C#C) + CCC(=O)Nc1cccc(C)c1,7.4,6.9
C#CCC(=O)Nc1cccc(C)c1 + water (O) = carboxymethylacetylene (C#CCC(=O)O) + Cc1cccc(N)c1,5.7,3.8
C#CCC(=O)Nc1cccc(C2CC2)c1 + methane (C) = propyne (C#CC) + CC(=O)Nc1cccc(C2CC2)c1,2.0,-0.1
C#CCC(=O)Nc1cccc(C2CC2)c1 + chlorine (ClCl) = C#CCC(=O)Nc1cccc(C2CC2Cl)c1 + hydrogen chloride (Cl),-27.5,-27.0
C#CCC(=O)Nc1cccc(C2CC2)c1 + nitric acid (O[N+](=O)[O-]) = C#CCC(=O)Nc1ccc([N+](=O)[O-])c(C2CC2)c1 + water (O),-28.0,-26.4
C#CCC(=O)Nc1cccc(C2CC2)c1 + nitric acid (O[N+](=O)[O-]) = C#CCC(=O)Nc1cccc(C2CC2)c1[N+](=O)[O-] + water (O),-27.2,-25.3
C#CCC(=O)Nc1cccc(C2CC2)c1 + methane (C) = acetylene (C#C) + CCC(=O)Nc1cccc(C2CC2)c1,7.4,6.9
C#CCC(=O)Nc1cccc(C2CC2)c1 + chlorine (ClCl) = C#CC(Cl)C(=O)Nc1cccc(C2CC2)c1 + hydrogen chloride (Cl),-22.3,-21.5
C#CCC(=O)Nc1cccc(C2CC2)c1 + hydrogen ([H][H]) = C=CCC(=O)Nc1cccc(C2CC2)c1,-39.9,-31.1
C#CCC(=O)Nc1cccc(C2CC2)c1 + hydrogen ([H][H]) = C#CCC(=O)Nc1cccc(CCC)c1,-35.8,-28.0